# Calculated enthalpies of isomers (isolated molecules, 298.15 K, from a machine-learned potential, ±0.4 kcal/mol)

## C4H9FN2O

isomer	relative enthalpy (kcal/mol)
N[C@H]1[C@@H](F)C[C@@]1(N)O	27.8
CCNC(=O)NCF	0.0
N[C@@H]1[C@H](NO)C[C@H]1F	69.1

## C11H12OS2

isomer	relative enthalpy (kcal/mol)
C=C[C@H](S/C=C\C(C)=O)c1cccs1	1.8
C=C[C@H](S/C=C/C(C)=O)c1cccs1	0.0

## C6H10ClNO

isomer	relative enthalpy (kcal/mol)
OCC/N=C/C=C/CCl	31.0
C=CC[C@]1(O)C[C@]1(N)Cl	36.7
CN(/C=C/Cl)C[C@H]1CO1	56.4
NCC/C=C/C(=O)CCl	21.6
NC(=O)C[C@H](Cl)C1CC1	6.3
CC(=O)/C=C/N(C)CCl	16.6
N[C@H]1CCC(=O)[C@H](Cl)C1	0.7
N#CCC[C@H](CO)CCl	10.0
C=C[C@H](N)OC/C=C\Cl	41.7
C=CO[C@H](Cl)/C=C/CN	41.6
CC(=O)N/C=C(\C)CCl	0.0
NC(=O)[C@H](Cl)CC1CC1	7.6